# Enthalpies of isomers, calculated (gas phase, 298.15 K)

## C13H14O (±0.01 eV)

isomer                          ΔH relative to the lowest isomer listed (eV)
C(=C/Cc1ccccc1)/C=C/[C@@H]1CO1  0.074
C(/C=C\[C@@H]1CO1)=C/Cc1ccccc1  0.123
C(/C=C/[C@@H]1CO1)=C\Cc1ccccc1  0.000
C(=C/[C@@H]1CO1)/C=C/Cc1ccccc1  0.044

## C7H13NO2S2 (±0.02 eV)

isomer                               ΔH relative to the lowest isomer listed (eV)
NS(=O)(=O)[C@@H]1CC[C@H]2CCS[C@H]21  0.000
OC[C@@H]1CC[C@@H](S)S[C@@H]1/C=N\O   1.908
CS[C@@H]1C[C@@H](S)N(C=O)[C@H]1CO    0.294

## C8H12O2 (±0.009 eV)

isomer                       ΔH relative to the lowest isomer listed (eV)
O=C1[C@@H](O)CC[C@@H]1C1CC1  0.000
O=C1[C@H](C2CC2)CC[C@@H]1O   0.019

## C10H15OP (±0.01 eV)

isomer                                ΔH relative to the lowest isomer listed (eV)
CP(C)[C@H]1C=C[C@@H]([C@@H]2CO2)C=C1  0.000
CP(C)[C@H]1C=C[C@H]([C@@H]2CO2)C=C1   0.003

## C5H9NO3 (±0.008 eV)

isomer           ΔH relative to the lowest isomer listed (eV)
NCC/C=C\C(=O)OO  0.076
NCC/C=C/C(=O)OO  0.000

## C10H8ClNO2 (±0.01 eV)

isomer                              ΔH relative to the lowest isomer listed (eV)
C=C(/C=C/c1ccc(Cl)cc1)[N+](=O)[O-]  0.000
C=C(/C=C\c1ccc(Cl)cc1)[N+](=O)[O-]  0.125

## C5H10OSi (±0.007 eV)

isomer                       ΔH relative to the lowest isomer listed (eV)
CC(=O)[C@@H]1C[C@H]1[SiH3]   0.000
CC(=O)[C@@H]1C[C@@H]1[SiH3]  0.017

## C16H19F2N3OS2 (±0.015 eV)

isomer                                                     ΔH relative to the lowest isomer listed (eV)
C[C@@]1(CN/C(=C\c2nc(C#N)cs2)[C@H]2C[C@H](C(F)F)C2)OCCS1   0.001
C[C@@]1(CN/C(=C\c2nc(C#N)cs2)[C@H]2C[C@@H](C(F)F)C2)OCCS1  0.000
C[C@@]1(CN/C(=C/c2nc(C#N)cs2)[C@H]2C[C@@H](C(F)F)C2)OCCS1  0.274
C[C@@]1(CN/C(=C/c2nc(C#N)cs2)[C@H]2C[C@H](C(F)F)C2)OCCS1   0.303